Relaxed molecules, calculated positions (bohr). Atoms in the order of the SMILES, hydrogens last

CN(C)CC(=O)/C=C(\O)S

Bonds of each atom but hydrogen, with their lengths:
C1: N2 2.749, H11 2.058, H12 2.080, H13 2.058
N2: C1 2.749, C3 2.745, C4 2.736
C3: N2 2.745, H14 2.056, H15 2.081, H16 2.056
C4: N2 2.736, C5 2.861, H17 2.079, H18 2.065
C5: C4 2.861, O6 2.353, C7 2.707
O6: C5 2.353
C7: C5 2.707, C8 2.583, H19 2.034
C8: C7 2.583, O9 2.486, S10 3.301
O9: C8 2.486, H20 1.907
S10: C8 3.301, H21 2.527

Angles: C1–N2–C3 110°, C1–N2–C4 110°, C3–N2–C4 110°, N2–C4–C5 114°, C4–C5–O6 118°, C4–C5–C7 119°, O6–C5–C7 122°, C5–C7–C8 119°, C7–C8–O9 123°, C7–C8–S10 121°, O9–C8–S10 116°

C7=C8 E: C5 and S10 on opposite sides

| atom | x (bohr) | y (bohr) | z (bohr) |
| --- | --- | --- | --- |
| C1 | -1.477 | -3.495 | 0.470 |
| N2 | 0.581 | -2.483 | -1.045 |
| C3 | 1.468 | -4.384 | -2.816 |
| C4 | -0.234 | -0.239 | -2.382 |
| C5 | -0.615 | 2.038 | -0.693 |
| O6 | -2.150 | 3.685 | -1.377 |
| C7 | 0.853 | 2.268 | 1.570 |
| C8 | 0.537 | 4.368 | 3.041 |
| O9 | -1.048 | 6.199 | 2.478 |
| S10 | 2.252 | 4.768 | 5.833 |
| H11 | -2.121 | -2.080 | 1.818 |
| H12 | -3.097 | -4.067 | -0.703 |
| H13 | -0.816 | -5.137 | 1.519 |
| H14 | 2.115 | -6.036 | -1.778 |
| H15 | -0.022 | -4.989 | -4.137 |
| H16 | 3.044 | -3.640 | -3.907 |
| H17 | -1.997 | -0.518 | -3.448 |
| H18 | 1.228 | 0.292 | -3.740 |
| H19 | 2.159 | 0.797 | 2.089 |
| H20 | -1.844 | 5.654 | 0.833 |
| H21 | 1.190 | 6.996 | 6.375 |

C=C[C@H](S/C=C/O)C(C)(C)C

Bonds of each atom but hydrogen, with their lengths:
C1: C2 2.521, H12 2.041, H13 2.045
C2: C1 2.521, C3 2.817, H14 2.050
C3: C2 2.817, S4 3.489, C8 2.921, H15 2.065
S4: C3 3.489, C5 3.303
C5: S4 3.303, C6 2.525, H16 2.053
C6: C5 2.525, O7 2.560, H17 2.041
O7: C6 2.560, H18 1.816
C8: C3 2.921, C9 2.891, C10 2.888, C11 2.886
C9: C8 2.891, H19 2.062, H20 2.063, H21 2.057
C10: C8 2.888, H22 2.062, H23 2.059, H24 2.059
C11: C8 2.886, H25 2.059, H26 2.063, H27 2.057

Angles: C1–C2–C3 124°, C2–C3–S4 108°, C2–C3–C8 115°, S4–C3–C8 111°, C3–S4–C5 100°, S4–C5–C6 121°, C5–C6–O7 126°, C3–C8–C9 108°, C3–C8–C10 112°, C3–C8–C11 110°, C9–C8–C10 109°, C9–C8–C11 109°, C10–C8–C11 109°

C3 [C@H]: H15, S4, C8 anticlockwise seen from C2
C5=C6 E: S4 and O7 on opposite sides

| atom | x (bohr) | y (bohr) | z (bohr) |
| --- | --- | --- | --- |
| C1 | 2.209 | 1.652 | 3.842 |
| C2 | 0.575 | 1.865 | 1.934 |
| C3 | 0.000 | -0.215 | 0.124 |
| S4 | 1.522 | 0.557 | -2.919 |
| C5 | 4.663 | -0.121 | -2.153 |
| C6 | 6.307 | 1.734 | -1.670 |
| O7 | 8.797 | 1.437 | -1.157 |
| C8 | -2.844 | -0.760 | -0.256 |
| C9 | -4.030 | -1.190 | 2.345 |
| C10 | -4.187 | 1.431 | -1.574 |
| C11 | -3.165 | -3.164 | -1.821 |
| H12 | 2.618 | 3.227 | 5.074 |
| H13 | 3.177 | -0.111 | 4.210 |
| H14 | -0.341 | 3.665 | 1.584 |
| H15 | 0.899 | -1.954 | 0.782 |
| H16 | 5.256 | -2.086 | -2.124 |
| H17 | 5.753 | 3.698 | -1.669 |
| H18 | 9.205 | -0.332 | -1.206 |
| H19 | -6.005 | -1.743 | 2.133 |
| H20 | -3.046 | -2.695 | 3.356 |
| H21 | -3.954 | 0.506 | 3.506 |
| H22 | -6.199 | 1.011 | -1.736 |
| H23 | -3.996 | 3.190 | -0.520 |
| H24 | -3.454 | 1.734 | -3.474 |
| H25 | -5.166 | -3.593 | -2.052 |
| H26 | -2.274 | -4.769 | -0.879 |
| H27 | -2.322 | -2.967 | -3.687 |

O=NOCCCc1ccccc1

Bonds of each atom but hydrogen, with their lengths:
O1: N2 2.219
N2: O1 2.219, O3 2.667
O3: N2 2.667, C4 2.720
C4: O3 2.720, C5 2.859, H13 2.055, H14 2.059
C5: C4 2.859, C6 2.895, H15 2.064, H16 2.064
C6: C5 2.895, C7 2.842, H17 2.060, H18 2.062
C7: C6 2.842, C8 2.636, C12 2.637
C8: C7 2.636, C9 2.630, H19 2.047
C9: C8 2.630, C10 2.626, H20 2.044
C10: C9 2.626, C11 2.628, H21 2.043
C11: C10 2.628, C12 2.626, H22 2.043
C12: C7 2.637, C11 2.626, H23 2.047

Angles: O1–N2–O3 111°, N2–O3–C4 109°, O3–C4–C5 111°, C4–C5–C6 113°, C5–C6–C7 112°, C6–C7–C8 121°, C6–C7–C12 120°, C8–C7–C12 119°, C7–C8–C9 121°, C8–C9–C10 120°, C9–C10–C11 120°, C10–C11–C12 120°, C7–C12–C11 121°

| atom | x (bohr) | y (bohr) | z (bohr) |
| --- | --- | --- | --- |
| O1 | 1.931 | -1.948 | 8.620 |
| N2 | 1.486 | -3.105 | 6.780 |
| O3 | 1.675 | -1.563 | 4.612 |
| C4 | 1.007 | -3.018 | 2.413 |
| C5 | -1.757 | -2.680 | 1.763 |
| C6 | -2.482 | 0.077 | 1.258 |
| C7 | -1.048 | 1.192 | -0.928 |
| C8 | 1.056 | 2.728 | -0.524 |
| C9 | 2.429 | 3.688 | -2.552 |
| C10 | 1.715 | 3.119 | -5.014 |
| C11 | -0.378 | 1.587 | -5.439 |
| C12 | -1.744 | 0.633 | -3.409 |
| H13 | 2.227 | -2.321 | 0.914 |
| H14 | 1.453 | -4.994 | 2.783 |
| H15 | -2.158 | -3.821 | 0.090 |
| H16 | -2.903 | -3.430 | 3.307 |
| H17 | -2.131 | 1.190 | 2.956 |
| H18 | -4.507 | 0.167 | 0.878 |
| H19 | 1.623 | 3.166 | 1.393 |
| H20 | 4.053 | 4.879 | -2.205 |
| H21 | 2.777 | 3.866 | -6.591 |
| H22 | -0.950 | 1.142 | -7.349 |
| H23 | -3.379 | -0.550 | -3.750 |

C#CC(C[C@H]1CO1)(OC)OC

Bonds of each atom but hydrogen, with their lengths:
C1: C2 2.276, H12 2.006
C2: C1 2.276, C3 2.796
C3: C2 2.796, C4 2.892, O8 2.652, O10 2.653
C4: C3 2.892, C5 2.833, H13 2.061, H14 2.059
C5: C4 2.833, C6 2.760, O7 2.707, H15 2.050
C6: C5 2.760, O7 2.702, H16 2.044, H17 2.047
O7: C5 2.707, C6 2.702
O8: C3 2.652, C9 2.691
C9: O8 2.691, H18 2.050, H19 2.058, H20 2.059
O10: C3 2.653, C11 2.685
C11: O10 2.685, H21 2.061, H22 2.058, H23 2.052

Angles: C1–C2–C3 178°, C2–C3–C4 110°, C2–C3–O8 105°, C2–C3–O10 111°, C4–C3–O8 114°, C4–C3–O10 105°, O8–C3–O10 112°, C3–C4–C5 113°, C4–C5–C6 121°, C4–C5–O7 117°, C6–C5–O7 59°, C5–C6–O7 59°, C5–O7–C6 61°, C3–O8–C9 115°, C3–O10–C11 114°

| atom | x (bohr) | y (bohr) | z (bohr) |
| --- | --- | --- | --- |
| C1 | -2.364 | -5.191 | 0.584 |
| C2 | -1.059 | -3.337 | 0.384 |
| C3 | 0.511 | -1.027 | 0.251 |
| C4 | -0.830 | 1.160 | 1.585 |
| C5 | -3.225 | 1.956 | 0.297 |
| C6 | -4.327 | 4.439 | 0.787 |
| O7 | -3.014 | 3.949 | -1.523 |
| O8 | 0.905 | -0.614 | -2.339 |
| C9 | 2.392 | 1.552 | -2.923 |
| O10 | 2.791 | -1.334 | 1.572 |
| C11 | 4.292 | -3.395 | 0.731 |
| H12 | -3.504 | -6.835 | 0.729 |
| H13 | -1.233 | 0.536 | 3.507 |
| H14 | 0.462 | 2.759 | 1.701 |
| H15 | -4.482 | 0.446 | -0.287 |
| H16 | -6.343 | 4.712 | 0.592 |
| H17 | -3.365 | 5.714 | 2.068 |
| H18 | 2.820 | 1.402 | -4.922 |
| H19 | 1.339 | 3.286 | -2.579 |
| H20 | 4.144 | 1.559 | -1.841 |
| H21 | 3.351 | -5.190 | 1.108 |
| H22 | 4.692 | -3.250 | -1.283 |
| H23 | 6.042 | -3.295 | 1.797 |

C=CCNC(=S)NCN

Bonds of each atom but hydrogen, with their lengths:
C1: C2 2.516, H10 2.041, H11 2.043
C2: C1 2.516, C3 2.845, H12 2.048
C3: C2 2.845, N4 2.731, H13 2.060, H14 2.070
N4: C3 2.731, C5 2.563, H15 1.897
C5: N4 2.563, S6 3.159, N7 2.553
S6: C5 3.159
N7: C5 2.553, C8 2.765, H16 1.906
C8: N7 2.765, N9 2.718, H17 2.056, H18 2.052
N9: C8 2.718, H19 1.914, H20 1.911

Angles: C1–C2–C3 125°, C2–C3–N4 115°, C3–N4–C5 125°, N4–C5–S6 120°, N4–C5–N7 116°, S6–C5–N7 124°, C5–N7–C8 122°, N7–C8–N9 117°

| atom | x (bohr) | y (bohr) | z (bohr) |
| --- | --- | --- | --- |
| C1 | 0.229 | -2.327 | 3.857 |
| C2 | -0.974 | -3.762 | 2.177 |
| C3 | -0.332 | -3.908 | -0.591 |
| N4 | 1.681 | -2.244 | -1.391 |
| C5 | 1.413 | 0.240 | -1.962 |
| S6 | 3.719 | 1.799 | -3.456 |
| N7 | -0.795 | 1.308 | -1.255 |
| C8 | -1.283 | 4.013 | -1.553 |
| N9 | 0.099 | 5.689 | 0.080 |
| H10 | -0.328 | -2.321 | 5.821 |
| H11 | 1.803 | -1.148 | 3.302 |
| H12 | -2.544 | -4.937 | 2.768 |
| H13 | 0.237 | -5.834 | -1.050 |
| H14 | -2.032 | -3.529 | -1.709 |
| H15 | 3.308 | -2.992 | -2.017 |
| H16 | -1.817 | 0.394 | 0.069 |
| H17 | -3.299 | 4.268 | -1.242 |
| H18 | -0.840 | 4.495 | -3.498 |
| H19 | 1.971 | 5.510 | -0.274 |
| H20 | -0.210 | 5.284 | 1.922 |

CP(C)[C@H](O)/C=C\C(=O)c1ccncc1

Bonds of each atom but hydrogen, with their lengths:
C1: P2 3.470, H16 2.057, H17 2.061, H18 2.059
P2: C1 3.470, C3 3.457, C4 3.552
C3: P2 3.457, H19 2.054, H20 2.060, H21 2.060
C4: P2 3.552, O5 2.698, C6 2.793, H22 2.059
O5: C4 2.698, H23 1.817
C6: C4 2.793, C7 2.541, H24 2.049
C7: C6 2.541, C8 2.788, H25 2.041
C8: C7 2.788, O9 2.305, C10 2.836
O9: C8 2.305
C10: C8 2.836, C11 2.631, C15 2.629
C11: C10 2.631, C12 2.622, H26 2.040
C12: C11 2.622, N13 2.528, H27 2.043
N13: C12 2.528, C14 2.520
C14: N13 2.520, C15 2.628, H28 2.045
C15: C10 2.629, C14 2.628, H29 2.041

Angles: C1–P2–C3 100°, C1–P2–C4 101°, C3–P2–C4 103°, P2–C4–O5 107°, P2–C4–C6 113°, O5–C4–C6 106°, C4–C6–C7 128°, C6–C7–C8 125°, C7–C8–O9 123°, C7–C8–C10 118°, O9–C8–C10 119°, C8–C10–C11 119°, C8–C10–C15 123°, C11–C10–C15 118°, C10–C11–C12 119°, C11–C12–N13 124°, C12–N13–C14 117°, N13–C14–C15 124°, C10–C15–C14 119°

C4 [C@H]: H22, O5, C6 anticlockwise seen from P2
C6=C7 Z: C4 and C8 on the same side

| atom | x (bohr) | y (bohr) | z (bohr) |
| --- | --- | --- | --- |
| C1 | 2.056 | 7.084 | -1.741 |
| P2 | 0.285 | 6.198 | 1.109 |
| C3 | -2.513 | 4.779 | -0.342 |
| C4 | 2.139 | 3.371 | 2.199 |
| O5 | 4.463 | 4.283 | 3.223 |
| C6 | 2.816 | 1.641 | 0.114 |
| C7 | 1.640 | -0.493 | -0.608 |
| C8 | -0.541 | -1.624 | 0.711 |
| O9 | -1.837 | -0.456 | 2.218 |
| C10 | -1.161 | -4.334 | 0.152 |
| C11 | -3.556 | -5.230 | 0.771 |
| C12 | -4.135 | -7.740 | 0.282 |
| N13 | -2.506 | -9.380 | -0.741 |
| C14 | -0.208 | -8.510 | -1.301 |
| C15 | 0.550 | -6.024 | -0.910 |
| H16 | 4.023 | 7.423 | -1.244 |
| H17 | 1.955 | 5.654 | -3.222 |
| H18 | 1.271 | 8.844 | -2.466 |
| H19 | -3.726 | 3.964 | 1.101 |
| H20 | -3.544 | 6.278 | -1.309 |
| H21 | -2.017 | 3.319 | -1.708 |
| H22 | 0.993 | 2.419 | 3.620 |
| H23 | 4.057 | 5.602 | 4.405 |
| H24 | 4.472 | 2.225 | -0.942 |
| H25 | 2.384 | -1.507 | -2.215 |
| H26 | -4.920 | -3.971 | 1.618 |
| H27 | -5.987 | -8.479 | 0.726 |
| H28 | 1.094 | -9.866 | -2.105 |
| H29 | 2.452 | -5.465 | -1.394 |